# Conformers, computed (isolated molecules, atoms numbered as in the SMILES, hydrogens last, ±0.1 kcal/mol)

## C/C=C\C=C/CC

conformer: shape | energy above the lowest (kcal/mol)
- 1: C2-C3-C4-C5 178°; C4-C5-C6-C7 111° | 0.00
- 2: C2-C3-C4-C5 54°; C4-C5-C6-C7 129° | 1.81
- 3: C2-C3-C4-C5 -58°; C4-C5-C6-C7 127° | 2.22

## CS(=O)(=O)C[C@@H](Br)C(F)(F)F

- 1: C1-S2-C5-C6 -84°; S2-C5-C6-Br7 81°; C5-C6-C8-F9 60° | 0.00
- 2: C1-S2-C5-C6 96°; S2-C5-C6-Br7 154°; C5-C6-C8-F9 64° | 1.95
- 3: C1-S2-C5-C6 -151°; S2-C5-C6-Br7 159°; C5-C6-C8-F9 -57° | 3.09
- 4: C1-S2-C5-C6 -46°; S2-C5-C6-Br7 175°; C5-C6-C8-F9 74° | 4.91
- 5: C1-S2-C5-C6 -84°; S2-C5-C6-Br7 -66°; C5-C6-C8-F9 48° | 5.34

## Cc1c[nH]cc1NC(=O)c1ccc(P(C)C)c2snnc12

- 1: C5-C6-N7-C8 0°; C6-N7-C8-O9 0°; N7-C8-C10-C11 180°; C12-C13-P14-C15 -104°; hydrogen bond N7-H···N20 1.96 Å | 0.00
- 2: C5-C6-N7-C8 0°; C6-N7-C8-O9 0°; N7-C8-C10-C11 180°; C12-C13-P14-C15 128°; hydrogen bond N7-H···N20 1.95 Å | 1.11
- 3: C5-C6-N7-C8 125°; C6-N7-C8-O9 0°; N7-C8-C10-C11 -177°; C12-C13-P14-C15 -103°; hydrogen bond N7-H···N20 1.98 Å | 3.01
- 4: C5-C6-N7-C8 125°; C6-N7-C8-O9 1°; N7-C8-C10-C11 -178°; C12-C13-P14-C15 -45°; hydrogen bond N7-H···N20 1.98 Å | 3.47

## OCC/C(=N/[C@@H]1CC[C@@H](S)O1)[C@@H]1CCC[C@](F)(S)[C@H](C#CF)C1

- 1: H24-O1-C2-C3 -28°; O1-C2-C3-C4 67°; C2-C3-C4-N5 -82°; C4-N5-C6-C7 158°; C8-C9-S10-H35 -171°; hydrogen bond O1-H···N5 2.13 Å | 0.00
- 2: H24-O1-C2-C3 34°; O1-C2-C3-C4 -68°; C2-C3-C4-N5 65°; C4-N5-C6-C7 139°; C8-C9-S10-H35 177°; hydrogen bond O1-H···N5 1.99 Å | 1.16
- 3: H24-O1-C2-C3 70°; O1-C2-C3-C4 178°; C2-C3-C4-N5 -4°; C4-N5-C6-C7 114°; C8-C9-S10-H35 173° | 2.25
- 4: H24-O1-C2-C3 -175°; O1-C2-C3-C4 66°; C2-C3-C4-N5 61°; C4-N5-C6-C7 79°; C8-C9-S10-H35 -172° | 2.62

## OCC/C(=N/[C@@H]1CC[C@@H](S)O1)[C@H]1CCC[C@@](F)(S)[C@@H](C#CF)C1

- 1: H24-O1-C2-C3 -59°; O1-C2-C3-C4 65°; C2-C3-C4-N5 -17°; C4-N5-C6-C7 -175°; C8-C9-S10-H35 176°; hydrogen bond O1-H···N5 2.03 Å | 0.00
- 2: H24-O1-C2-C3 58°; O1-C2-C3-C4 -66°; C2-C3-C4-N5 21°; C4-N5-C6-C7 178°; C8-C9-S10-H35 173°; hydrogen bond O1-H···N5 2.03 Å | 1.38
- 3: H24-O1-C2-C3 60°; O1-C2-C3-C4 -65°; C2-C3-C4-N5 14°; C4-N5-C6-C7 167°; C8-C9-S10-H35 -69°; hydrogen bond O1-H···N5 2.05 Å | 2.94
- 4: H24-O1-C2-C3 -180°; O1-C2-C3-C4 179°; C2-C3-C4-N5 10°; C4-N5-C6-C7 -87°; C8-C9-S10-H35 173° | 6.86
- 5: H24-O1-C2-C3 178°; O1-C2-C3-C4 -60°; C2-C3-C4-N5 -85°; C4-N5-C6-C7 168°; C8-C9-S10-H35 177° | 7.87

## OCC/C(=N/[C@@H]1CC[C@@H](S)O1)[C@H]1CCC[C@](F)(S)[C@@H](C#CF)C1

- 1: H24-O1-C2-C3 -64°; O1-C2-C3-C4 61°; C2-C3-C4-N5 0°; C4-N5-C6-C7 175°; C8-C9-S10-H35 -69°; hydrogen bond O1-H···N5 2.09 Å | 0.00
- 2: H24-O1-C2-C3 73°; O1-C2-C3-C4 175°; C2-C3-C4-N5 12°; C4-N5-C6-C7 178°; C8-C9-S10-H35 -175° | 0.38
- 3: H24-O1-C2-C3 -63°; O1-C2-C3-C4 62°; C2-C3-C4-N5 -2°; C4-N5-C6-C7 169°; C8-C9-S10-H35 -70°; hydrogen bond O1-H···N5 2.08 Å | 2.24
- 4: H24-O1-C2-C3 -176°; O1-C2-C3-C4 -173°; C2-C3-C4-N5 -102°; C4-N5-C6-C7 -111°; C8-C9-S10-H35 173° | 5.54